## Calculated geometry (isolated molecules, Å, at the energy minimum)

27
C11H14N2
H -1.3241 -1.5341 0.5444
C -0.8498 2.1629 1.6770
C -0.3557 -1.5507 -1.4048
C -0.0705 0.1385 0.3895
H 0.3916 -2.9528 -4.8741
C -0.3408 0.7012 1.7478
H 0.2644 3.9935 2.1581
C 0.7431 -1.4193 -3.4096
H -0.8339 2.5050 0.6419
C 1.4092 2.1468 2.4229
H -1.6780 -3.2202 -1.1222
N 0.8832 0.7916 2.5688
H -1.8744 2.2461 2.0319
C 0.1392 2.9755 2.5212
C -0.6238 -0.9859 -0.0770
C -0.9917 -2.7305 -1.7993
H 0.6300 0.6753 -0.2431
C 0.1557 -2.5877 -3.8858
H -1.2165 -4.1667 -3.3812
C -0.7334 -3.2560 -3.0565
H 1.5529 0.0826 2.3026
N 0.5044 -0.9021 -2.2072
H 2.1287 2.3617 3.2111
H -1.0619 0.0600 2.2585
H 1.8961 2.3221 1.4540
H 1.4409 -0.8700 -4.0292
H -0.1846 3.0133 3.5603
SMILES: C(=C\[C@@H]1CCCN1)/c1ccccn1